## Bond strengths of O=C(O)C1C=CC=C1, computed (gas phase, 298.15 K, ±1.9 kJ/mol)

bond: radicals formed; bond dissociation enthalpy (kJ/mol)
C-H: O=C(O)C1[C]=CC=C1 + [H] (hydrogen atom); 491
C-H: O=C(O)C1C=[C]C=C1 + [H] (hydrogen atom); 484
O-H: [O]C(=O)C1C=CC=C1 + [H] (hydrogen atom); 456
C-O: O=[C]C1C=CC=C1 + [OH] (hydroxyl radical); 455
C-H: O=C(O)[C]1C=CC=C1 + [H] (hydrogen atom); 319
C-C: O=[C]O + [CH]1C=CC=C1; 302